# Geometry (calculated, gas phase, Å, at the energy minimum)

## C=CC[C@@H]1C(=O)OC[C@H]1c1ccc(C#N)cc1, C14H13NO2

Rotational constants (GHz): 0.969, 0.249, 0.218

30
C14H13NO2
H 1.2756 1.7810 0.5073
H -3.0593 -0.0451 -1.3580
C 3.3454 -0.3671 -1.0912
C -1.6441 -0.6607 0.1052
H -3.3564 1.6238 0.5214
H -1.4290 0.5654 -1.6403
H -0.1766 -0.8004 3.0633
N 5.6198 -0.4238 -2.3337
H 0.8073 -2.4167 -0.2025
C 2.5961 -1.5380 -0.9565
C -1.9668 2.8380 -0.4664
H -1.1703 2.9138 -1.1964
H -0.6008 0.7661 1.2983
C -2.1808 0.3813 -0.8708
H 2.9707 -2.4626 -1.3705
H -0.1326 -2.1752 1.9407
C 1.6485 0.8509 0.0994
C -0.5812 -1.2007 2.1386
C 0.8892 -0.3098 0.2431
O -3.8393 -1.1328 1.0678
C 2.8690 0.8312 -0.5612
C -2.6500 -1.0688 1.1679
C 4.6044 -0.3981 -1.7775
H -2.2775 3.7470 0.0278
H 3.4513 1.7344 -0.6688
C -0.4353 -0.2542 0.9471
C -2.5539 1.6703 -0.2071
O -1.9959 -1.3708 2.3173
C 1.3787 -1.5027 -0.2957
H -1.4063 -1.5753 -0.4486

## COc1ccc([C@@H]2O[C@@H]2OC(F)(F)F)cc1, C10H9F3O3

Rotational constants (GHz): 1.068, 0.251, 0.224

25
C10H9F3O3
H -1.6535 1.2221 3.4081
H 2.7446 -1.6583 -4.2607
F -0.3790 4.0276 1.1723
C 0.5663 -1.7131 0.8928
C -1.1595 3.2216 1.8644
O -0.6924 1.9653 1.7193
H 2.1321 -0.1415 -3.5670
C 1.9754 -1.2191 -3.6351
C 1.3978 -2.0568 -0.1573
H 2.1679 -2.8057 -0.0433
H -1.4161 -1.1805 2.6213
F -2.4094 3.3528 1.4273
H -1.3439 0.6128 -0.6405
C -0.5724 -0.1308 -0.5047
C 1.2451 -1.4342 -1.3975
C -1.2747 -0.3885 1.8941
C -1.4362 0.9791 2.3760
O -2.4690 0.3881 1.6444
H 0.6859 -2.2071 1.8487
H 0.9946 -1.4166 -4.0710
F -1.1498 3.6172 3.1415
H 0.1107 0.0137 -2.5251
O 2.1051 -1.8356 -2.3683
C -0.4220 -0.7391 0.7335
C 0.2524 -0.4735 -1.5733

## CCCC(=O)c1cccc(OC(C)=O)c1, C12H14O3

Rotational constants (GHz): 1.654, 0.239, 0.218

29
C12H14O3
H 0.0479 -3.3329 -1.8238
C -1.2139 -1.6460 -1.3754
C 0.9779 -1.9538 -0.4711
H -2.2372 0.1303 -0.7618
H -2.9184 4.5296 0.3678
C -0.3494 1.2733 0.9061
C -1.3307 -0.4499 -0.6737
H -3.6568 3.7177 1.7450
C -1.5155 3.4132 1.5852
C -1.5914 2.1270 0.7822
C -0.0581 -2.4074 -1.2784
H -1.3619 3.1709 2.6365
C -2.7693 4.2578 1.4134
C -0.2847 -0.0085 0.1344
O 2.1269 -2.7172 -0.2924
H -0.6350 3.9752 1.2744
H 4.5839 -3.3953 -0.1790
C 2.8833 -2.9837 -1.3967
H -2.4517 1.5276 1.0961
O 2.6181 -2.5869 -2.4953
H -2.0253 -1.9850 -2.0029
H 4.7134 -3.9380 -1.8751
H 3.6967 -4.8159 -0.7097
H -2.7049 5.1788 1.9905
H 1.6918 -0.4312 0.8601
C 4.0553 -3.8360 -1.0203
H -1.7534 2.3455 -0.2776
C 0.8805 -0.7717 0.2334
O 0.5818 1.6124 1.6081